A relaxed molecule, computed positions (Å). Atoms in the order of the SMILES, hydrogens last

## CC[C@H](O)/C=C/N

Bonds of each atom but hydrogen, with their lengths:
C1: C2 1.521, H8 1.089, H9 1.089, H10 1.090
C2: C1 1.521, C3 1.518, H11 1.091, H12 1.092
C3: C2 1.518, O4 1.431, C5 1.493, H13 1.097
O4: C3 1.431, H14 0.959
C5: C3 1.493, C6 1.338, H15 1.086
C6: C5 1.338, N7 1.391, H16 1.083
N7: C6 1.391, H17 1.005, H18 1.007

Double bond: C5=C6

atom x y z
C1 -0.931 1.945 -0.459
C2 0.141 1.667 0.584
C3 0.184 0.209 1.005
O4 1.111 0.143 2.093
C5 0.589 -0.710 -0.100
C6 -0.132 -1.783 -0.444
N7 0.227 -2.746 -1.382
H8 -0.957 3.002 -0.718
H9 -0.748 1.378 -1.370
H10 -1.918 1.668 -0.088
H11 -0.033 2.267 1.478
H12 1.127 1.943 0.204
H13 -0.813 -0.085 1.356
H14 1.286 -0.785 2.260
H15 1.527 -0.493 -0.602
H16 -1.062 -1.992 0.071
H17 -0.547 -3.175 -1.859
H18 0.945 -2.457 -2.026